Acidities of OCc1ccc(F)o1 (computed, gas phase, 298.15 K, machine-learned potential, ±1.9 kJ/mol)

{"ion_formed": "[O-]Cc1ccc(F)o1", "atom": "O", "deprotonation_enthalpy_kj_per_mol": 1536}